# Calculated bond dissociation enthalpies (isolated molecules, 298.15 K, from a machine-learned potential, ±0.5 kcal/mol)

## CC(=O)C(C)F

bond,radicals formed,bond dissociation enthalpy (kcal/mol)
C-F,C[CH]C(C)=O + fluorine atom ([F]),104.4
C-H,[CH2]C(F)C(C)=O + hydrogen atom ([H]),102.8
C-H,[CH2]C(=O)C(C)F + hydrogen atom ([H]),95.7
C-H,C[C](F)C(C)=O + hydrogen atom ([H]),87.7
C-C,methyl radical ([CH3]) + CC(F)[C]=O,86.0
C-C,CC(=O)[CH]F + methyl radical ([CH3]),83.8
C-C,acetyl radical (C[C]=O) + C[CH]F,82.5

## CC(=O)C(F)Cc1ccncc1

bond,radicals formed,bond dissociation enthalpy (kcal/mol)
C-H,CC(=O)C(F)Cc1[c]cncc1 + hydrogen atom ([H]),113.6
C-H,CC(=O)C(F)Cc1c[c]ncc1 + hydrogen atom ([H]),107.4
C-F,CC(=O)[CH]Cc1ccncc1 + fluorine atom ([F]),105.1
C-C,[CH2]C(F)C(C)=O + [c]1ccncc1,104.1
C-H,[CH2]C(=O)C(F)Cc1ccncc1 + hydrogen atom ([H]),96.0
C-H,CC(=O)C(F)[CH]c1ccncc1 + hydrogen atom ([H]),92.0
C-H,CC(=O)[C](F)Cc1ccncc1 + hydrogen atom ([H]),89.3
C-C,methyl radical ([CH3]) + O=[C]C(F)Cc1ccncc1,87.7
C-C,acetyl radical (C[C]=O) + F[CH]Cc1ccncc1,84.3
C-C,CC(=O)[CH]F + [CH2]c1ccncc1,72.5

## CC(=O)CC(C)F

bond,radicals formed,bond dissociation enthalpy (kcal/mol)
C-F,C[CH]CC(C)=O + fluorine atom ([F]),114.8
C-H,[CH2]C(F)CC(C)=O + hydrogen atom ([H]),103.1
C-H,C[C](F)CC(C)=O + hydrogen atom ([H]),98.1
C-H,[CH2]C(=O)CC(C)F + hydrogen atom ([H]),96.4
C-H,CC(=O)[CH]C(C)F + hydrogen atom ([H]),93.7
C-C,CC(=O)C[CH]F + methyl radical ([CH3]),92.8
C-C,[CH2]C(C)=O + C[CH]F,85.4
C-C,methyl radical ([CH3]) + CC(F)C[C]=O,85.2
C-C,acetyl radical (C[C]=O) + [CH2]C(C)F,84.5

## CC(=O)CC(F)C1CC1

bond,radicals formed,bond dissociation enthalpy (kcal/mol)
C-F,CC(=O)C[CH]C1CC1 + fluorine atom ([F]),112.2
C-H,CC(=O)CC(F)C1[CH]C1 + hydrogen atom ([H]),109.4
C-H,CC(=O)CC(F)[C]1CC1 + hydrogen atom ([H]),107.7
C-C,CC(=O)C[CH]F + [CH]1CC1,101.2
C-H,CC(=O)C[C](F)C1CC1 + hydrogen atom ([H]),96.6
C-H,[CH2]C(=O)CC(F)C1CC1 + hydrogen atom ([H]),96.1
C-H,CC(=O)[CH]C(F)C1CC1 + hydrogen atom ([H]),93.3
C-C,methyl radical ([CH3]) + O=[C]CC(F)C1CC1,85.2
C-C,acetyl radical (C[C]=O) + [CH2]C(F)C1CC1,84.6
C-C,[CH2]C(C)=O + F[CH]C1CC1,84.1

## CC(=O)CC(F)CC(=O)O

bond,radicals formed,bond dissociation enthalpy (kcal/mol)
C-F,CC(=O)C[CH]CC(=O)O + fluorine atom ([F]),113.7
O-H,CC(=O)CC(F)CC([O])=O + hydrogen atom ([H]),110.1
C-O,CC(=O)CC(F)C[C]=O + hydroxyl radical ([OH]),110.0
C-H,CC(=O)C[C](F)CC(=O)O + hydrogen atom ([H]),98.6
C-H,[CH2]C(=O)CC(F)CC(=O)O + hydrogen atom ([H]),96.5
C-H,CC(=O)CC(F)[CH]C(=O)O + hydrogen atom ([H]),96.1
C-H,CC(=O)[CH]C(F)CC(=O)O + hydrogen atom ([H]),93.7
C-C,[CH2]C(F)CC(C)=O + O=[C]O,93.5
C-C,CC(=O)C[CH]F + [CH2]C(=O)O,88.1
C-C,[CH2]C(C)=O + O=C(O)C[CH]F,86.9
C-C,methyl radical ([CH3]) + O=[C]CC(F)CC(=O)O,86.0
C-C,acetyl radical (C[C]=O) + [CH2]C(F)CC(=O)O,84.6

## CC(=O)CC(F)CC(F)F

bond,radicals formed,bond dissociation enthalpy (kcal/mol)
C-F,CC(=O)CC(F)C[CH]F + fluorine atom ([F]),121.5
C-F,CC(=O)C[CH]CC(F)F + fluorine atom ([F]),114.0
C-H,CC(=O)CC(F)[CH]C(F)F + hydrogen atom ([H]),102.7
C-H,CC(=O)CC(F)C[C](F)F + hydrogen atom ([H]),101.8
C-H,CC(=O)C[C](F)CC(F)F + hydrogen atom ([H]),99.4
C-H,[CH2]C(=O)CC(F)CC(F)F + hydrogen atom ([H]),96.7
C-C,[CH2]C(F)CC(C)=O + F[CH]F,96.3
C-H,CC(=O)[CH]C(F)CC(F)F + hydrogen atom ([H]),94.2
C-C,CC(=O)C[CH]F + [CH2]C(F)F,93.9
C-C,[CH2]C(C)=O + F[CH]CC(F)F,86.1
C-C,methyl radical ([CH3]) + O=[C]CC(F)CC(F)F,85.8
C-C,acetyl radical (C[C]=O) + [CH2]C(F)CC(F)F,84.4

## CC(=O)CC(F)CCl

bond,radicals formed,bond dissociation enthalpy (kcal/mol)
C-F,CC(=O)C[CH]CCl + fluorine atom ([F]),112.6
C-H,CC(=O)CC(F)[CH]Cl + hydrogen atom ([H]),98.9
C-H,CC(=O)C[C](F)CCl + hydrogen atom ([H]),97.6
C-H,[CH2]C(=O)CC(F)CCl + hydrogen atom ([H]),96.5
C-H,CC(=O)[CH]C(F)CCl + hydrogen atom ([H]),94.5
C-C,CC(=O)C[CH]F + [CH2]Cl,90.4
C-C,methyl radical ([CH3]) + O=[C]CC(F)CCl,86.2
C-C,[CH2]C(C)=O + F[CH]CCl,85.4
C-C,acetyl radical (C[C]=O) + [CH2]C(F)CCl,85.4
C-Cl,[CH2]C(F)CC(C)=O + chlorine atom ([Cl]),85.1

## CC(=O)NC(F)CB(O)O

bond,radicals formed,bond dissociation enthalpy (kcal/mol)
B-O,CC(=O)NC(F)C[B]O + hydroxyl radical ([OH]),155.5
O-H,CC(=O)NC(F)CB([O])O + hydrogen atom ([H]),119.4
C-F,CC(=O)N[CH]CB(O)O + fluorine atom ([F]),114.4
N-H,CC(=O)[N]C(F)CB(O)O + hydrogen atom ([H]),110.8
C-B,[CH2]C(F)NC(C)=O + O[B]O,108.9
C-N,CC([NH])=O + OB(O)C[CH]F,102.8
C-H,CC(=O)N[C](F)CB(O)O + hydrogen atom ([H]),99.5
C-H,CC(=O)NC(F)[CH]B(O)O + hydrogen atom ([H]),98.8
C-H,[CH2]C(=O)NC(F)CB(O)O + hydrogen atom ([H]),98.7
C-N,acetyl radical (C[C]=O) + [NH]C(F)CB(O)O,95.8
C-C,methyl radical ([CH3]) + O=[C]NC(F)CB(O)O,91.2
C-C,CC(=O)N[CH]F + [CH2]B(O)O,91.1